Computed reaction thermochemistry (gas phase, 298.15 K, ±0.7 kcal/mol)

reaction                                                                                   ΔH (kcal/mol)  Gibbs energy of reaction (kcal/mol)  log10 K
O=C(C=CC(F)(F)F)CCF + water (O) -> O=C(CCF)C(O)CC(F)(F)F                                   -13.1          -1.0                                 0.7
O=C(C=CC(F)(F)F)CCF + hydrogen ([H][H]) -> OC(C=CC(F)(F)F)CCF                              -16.4          -6.9                                 5.0
O=C(C=CC(F)(F)F)CCF + water (O) -> O=C(CCF)CC(O)C(F)(F)F                                   -13.0          -1.3                                 0.9
O=C(C=CC(F)(F)F)CCF + chlorine (ClCl) -> O=C(C=CC(F)(F)F)CC(F)Cl + hydrogen chloride (Cl)  -29.8          -28.7                                21.0
O=C(C=CC(F)(F)F)CCF + bromine (BrBr) -> O=C(CCF)C(Br)C(Br)C(F)(F)F                         -21.0          -8.3                                 6.1
O=C(C=CC(F)(F)F)CCF + methane (C) -> C=CC(F)(F)F + CC(=O)CCF                               2.9            0.2                                  -0.1
O=C(C=CC(F)(F)F)CCF + hydrogen chloride (Cl) -> O=C(CCF)C(Cl)CC(F)(F)F                     -14.1          -2.6                                 1.9
O=C(C=CC(F)(F)F)CCF + hydroxylamine (NO) -> ON=C(C=CC(F)(F)F)CCF + water (O)               -13.9          -11.6                                8.5